Distorted molecules: calculated positions (pm) and forces (nN, ±0.014); atoms in the order of the SMILES, hydrogens last

**CC#CCC[C@H](Br)c1ccc(Cl)cc1**

Energy above the relaxed shape: 37 zJ

Positions:
C1 -390.1 133.2 -126.0
C2 -243.2 110.8 -142.7
C3 -125.2 96.2 -162.8
C4 18.9 80.3 -182.6
C5 101.3 163.1 -83.3
C6 68.5 126.1 60.6
Br7 171.2 243.4 180.4
C8 94.7 -17.7 93.6
C9 223.0 -72.0 85.9
C10 244.8 -206.5 111.0
C11 136.8 -287.6 144.3
Cl12 163.4 -455.7 176.0
C13 8.5 -236.1 152.7
C14 -11.8 -100.8 127.1
H15 -438.9 32.9 -133.4
H16 -406.3 163.4 -19.5
H17 -428.6 199.3 -190.6
H18 45.1 -25.2 -173.0
H19 45.3 110.5 -284.1
H20 207.5 146.3 -101.9
H21 81.3 269.2 -97.9
H22 -35.1 150.5 82.2
H23 306.9 -8.0 61.9
H24 344.0 -248.8 105.6
H25 -74.0 -300.7 178.8
H26 -111.7 -59.9 132.4

Forces:
C1 3.397 -5.916 5.876
C2 -1.500 0.714 -0.393
C3 0.071 -0.027 0.012
C4 0.029 -0.028 0.023
C5 0.041 0.002 0.032
C6 -0.002 0.025 -0.019
Br7 -0.005 -0.001 -0.020
C8 -0.029 -0.013 0.011
C9 0.060 0.067 -0.022
C10 0.008 -0.047 0.007
C11 -0.002 -0.013 -0.006
Cl12 0.008 -0.003 -0.001
C13 -0.025 0.000 0.008
C14 0.015 -0.024 0.004
H15 0.230 1.418 -0.335
H16 -0.085 0.101 -1.528
H17 -2.134 3.761 -3.690
H18 0.012 -0.016 -0.002
H19 -0.031 -0.007 0.023
H20 -0.028 0.002 0.001
H21 0.001 -0.013 0.002
H22 0.000 0.003 0.008
H23 -0.013 -0.016 0.005
H24 -0.002 0.010 0.004
H25 0.005 0.007 -0.006
H26 -0.024 0.011 0.001

**CS(=O)(=O)C[C@H](Cl)Br**

Energy above the relaxed shape: 45 zJ

Positions:
C1 -12.7 186.7 -36.4
S2 -76.8 60.5 65.3
O3 -0.6 59.6 189.3
O4 -216.4 76.8 70.5
C5 -40.5 -91.2 -12.1
C6 95.8 -149.6 3.8
Cl7 217.7 -59.2 -86.8
Br8 101.9 -334.2 -42.4
H9 -37.5 281.1 18.3
H10 -57.2 182.3 -132.4
H11 96.0 182.0 -44.9
H12 -69.9 -87.0 -122.0
H13 -118.2 -164.7 32.2
H14 124.2 -144.3 107.6

Forces:
C1 1.315 1.905 1.626
S2 3.890 0.720 3.513
O3 -0.938 0.044 -1.664
O4 -2.672 -0.052 -0.354
C5 -3.865 -3.628 -3.163
C6 0.729 0.932 1.037
Cl7 0.182 0.082 -0.232
Br8 -0.230 -0.727 -0.383
H9 -0.030 -1.252 -0.905
H10 -0.911 0.160 -1.382
H11 -0.356 -0.389 0.172
H12 0.625 0.216 1.997
H13 1.951 1.957 -0.649
H14 0.310 0.034 0.384

**CS(=O)(=O)[C@](N)(C#N)COC(F)(F)F**

Energy above the relaxed shape: 1478 zJ

Positions:
C1 -50.5 91.1 211.0
S2 122.3 79.2 110.2
O3 177.1 -53.9 113.4
O4 186.9 205.6 104.3
C5 61.3 63.9 -53.2
N6 138.8 102.5 -156.2
C7 -39.6 166.3 -94.0
N8 -141.6 243.6 -97.1
C9 21.1 -74.0 -103.8
O10 -130.1 -102.1 -11.8
C11 -160.1 -239.2 -19.3
F12 -273.5 -236.5 52.5
F13 -214.1 -219.2 -160.1
F14 -65.3 -310.9 -19.3
H15 -85.9 -18.6 200.5
H16 -1.9 96.6 320.8
H17 -82.9 168.6 191.1
H18 234.2 26.9 -155.8
H19 206.2 186.1 -119.7
H20 94.9 -144.6 -106.0
H21 -16.7 -75.7 -211.0

Forces:
C1 16.596 -24.819 9.681
S2 -6.369 -1.877 -0.863
O3 2.230 0.349 3.039
O4 2.102 0.890 1.743
C5 -8.099 -0.359 -2.501
N6 19.215 1.024 -3.343
C7 -14.847 7.709 3.509
N8 11.717 -8.259 -0.204
C9 -9.857 2.712 0.261
O10 8.612 -1.086 0.434
C11 -10.997 19.521 -7.984
F12 1.983 -4.906 0.875
F13 0.558 -5.312 1.786
F14 5.394 -8.775 1.913
H15 -0.283 4.117 -0.508
H16 -1.955 -0.046 -3.530
H17 -10.387 20.589 -6.454
H18 -4.838 3.335 -0.695
H19 -3.646 -2.636 -1.884
H20 2.858 -3.283 2.188
H21 0.014 1.115 2.539